Reaction enthalpies from bond strengths (calculated, isolated molecules, 298.15 K, bond dissociation enthalpies in kcal/mol, from a machine-learned potential, ±0.5 kcal/mol)

C=C(C)C1CC1N(C)C + hydrogen chloride (Cl) -> C=C(C)Cl + dimethylaminocyclopropane (CN(C)C1CC1); broken C-C in C=C(C)C1CC1N(C)C 108.9, Cl-H in hydrogen chloride (Cl) 103.0; formed C-Cl in C=C(C)Cl 94.0, C-H in dimethylaminocyclopropane (CN(C)C1CC1) 109.4; ΔH 211.9 - 203.4 = 8.5 kcal/mol